Conformers (computed, gas phase, atoms numbered as in the SMILES, hydrogens last, machine-learned potential, ±0.4 kJ/mol)

**COC(=O)c1cccc(-c2ccccc2)c1CN**

conformer: shape, relative energy (kJ/mol)
- 1: C1-O2-C3-O4 1°; O2-C3-C5-C6 29°; C8-C9-C10-C11 -51°; C9-C16-C17-N18 95°; C16-C17-N18-H32 -171°; hydrogen bond N18-H···O4 2.21 Å, 0.0
- 2: C1-O2-C3-O4 2°; O2-C3-C5-C6 -144°; C8-C9-C10-C11 90°; C9-C16-C17-N18 89°; C16-C17-N18-H32 -63°, 9.1

**COC(=O)c1cccc(Br)c1C#N**

- 1: C1-O2-C3-O4 2°; O2-C3-C5-C6 -164°, 0.0
- 2: C1-O2-C3-O4 1°; O2-C3-C5-C6 15°, 3.4